Conformers of COC(=O)CNS(=O)(=O)CC(=O)O, calculated (isolated molecules, atoms numbered as in the SMILES, hydrogens last, from a machine-learned potential, ±0.1 kcal/mol):

conformer	shape	energy above the lowest (kcal/mol)
1	C1-O2-C3-O4 -1°; O2-C3-C5-N6 171°; C3-C5-N6-S7 83°; C5-N6-S7-O8 25°; N6-S7-C10-C11 -55°; hydrogen bond N6-H···O12 2.17 Å	0.00
2	C1-O2-C3-O4 1°; O2-C3-C5-N6 -178°; C3-C5-N6-S7 -138°; C5-N6-S7-O8 148°; N6-S7-C10-C11 69°	1.86
3	C1-O2-C3-O4 1°; O2-C3-C5-N6 -169°; C3-C5-N6-S7 -172°; C5-N6-S7-O8 -177°; N6-S7-C10-C11 62°	2.21
4	C1-O2-C3-O4 0°; O2-C3-C5-N6 180°; C3-C5-N6-S7 133°; C5-N6-S7-O8 -144°; N6-S7-C10-C11 -77°	3.09
5	C1-O2-C3-O4 -4°; O2-C3-C5-N6 -17°; C3-C5-N6-S7 -72°; C5-N6-S7-O8 140°; N6-S7-C10-C11 66°	3.70